Conformers, calculated (gas phase, atoms numbered as in the SMILES, hydrogens last, ±0.1 kcal/mol)

C/C=C\CS:

| conformer | shape | energy above the lowest (kcal/mol) |
| --- | --- | --- |
| 1 | C2-C3-C4-S5 111°; C3-C4-S5-H13 -55° | 0.00 |
| 2 | C2-C3-C4-S5 100°; C3-C4-S5-H13 170° | 0.82 |
| 3 | C2-C3-C4-S5 105°; C3-C4-S5-H13 57° | 0.92 |

C/C=C/C[S@@](C)=O:

| conformer | shape | energy above the lowest (kcal/mol) |
| --- | --- | --- |
| 1 | C2-C3-C4-S5 120°; C3-C4-S5-C6 -61° | 0.00 |
| 2 | C2-C3-C4-S5 -116°; C3-C4-S5-C6 72° | 0.11 |
| 3 | C2-C3-C4-S5 96°; C3-C4-S5-C6 62° | 0.40 |
| 4 | C2-C3-C4-S5 -117°; C3-C4-S5-C6 -176° | 0.50 |
| 5 | C2-C3-C4-S5 98°; C3-C4-S5-C6 -180° | 0.66 |

C/C=C\CSC:

| conformer | shape | energy above the lowest (kcal/mol) |
| --- | --- | --- |
| 1 | C2-C3-C4-S5 110°; C3-C4-S5-C6 -65° | 0.00 |
| 2 | C2-C3-C4-S5 96°; C3-C4-S5-C6 171° | 1.34 |
| 3 | C2-C3-C4-S5 83°; C3-C4-S5-C6 58° | 1.64 |

C/C=C\Cc1ccc(C#N)cc1:

| conformer | shape | energy above the lowest (kcal/mol) |
| --- | --- | --- |
| 1 | C2-C3-C4-C5 115°; C3-C4-C5-C6 132° | 0.00 |
| 2 | C2-C3-C4-C5 113°; C3-C4-C5-C6 114° | 0.08 |
| 3 | C2-C3-C4-C5 -115°; C3-C4-C5-C6 75° | 0.18 |
| 4 | C2-C3-C4-C5 -75°; C3-C4-C5-C6 145° | 1.04 |

C/C=C/Cc1ccc(C)cc1:

| conformer | shape | energy above the lowest (kcal/mol) |
| --- | --- | --- |
| 1 | C2-C3-C4-C5 -120°; C3-C4-C5-C6 -124° | 0.00 |
| 2 | C2-C3-C4-C5 0°; C3-C4-C5-C6 89° | 0.01 |
| 3 | C2-C3-C4-C5 0°; C3-C4-C5-C6 89° | 0.04 |
| 4 | C2-C3-C4-C5 -118°; C3-C4-C5-C6 -124° | 0.05 |
| 5 | C2-C3-C4-C5 -120°; C3-C4-C5-C6 47° | 0.06 |

C/C=C\Cc1ccc(C)cc1:

| conformer | shape | energy above the lowest (kcal/mol) |
| --- | --- | --- |
| 1 | C2-C3-C4-C5 -114°; C3-C4-C5-C6 55° | 0.00 |
| 2 | C2-C3-C4-C5 -120°; C3-C4-C5-C6 55° | 0.03 |
| 3 | C2-C3-C4-C5 -116°; C3-C4-C5-C6 69° | 0.09 |